Molecules relaxed and distorted: computed positions (Å); atoms in the order of the SMILES, hydrogens last

## O=C(O)N(CF)c1ccco1

Relaxed:
Positions:
O1 -0.915 -3.007 0.005
C2 -0.465 -1.957 -0.372
O3 -0.095 -1.703 -1.637
N4 -0.242 -0.862 0.440
C5 -0.707 -0.918 1.785
F6 -1.981 -0.381 1.882
C7 0.212 0.355 -0.068
C8 -0.419 1.525 -0.326
C9 0.600 2.426 -0.770
C10 1.759 1.725 -0.745
O11 1.547 0.456 -0.306
H12 -0.263 -2.517 -2.123
H13 -0.758 -1.954 2.098
H14 -0.058 -0.320 2.418
H15 -1.472 1.707 -0.212
H16 0.482 3.451 -1.072
H17 2.774 1.969 -0.996

4798 meV higher:
Positions:
O1 -0.843 -3.040 0.050
C2 -0.520 -1.975 -0.336
O3 -0.137 -1.736 -1.585
N4 -0.345 -0.800 0.418
C5 -0.644 -0.782 1.729
F6 -1.965 -0.349 1.761
C7 0.197 0.251 -0.115
C8 -0.380 1.337 -0.263
C9 0.675 2.399 -0.824
C10 1.791 1.676 -0.809
O11 1.580 0.318 -0.334
H12 -0.157 -2.504 -2.069
H13 -0.739 -2.008 2.222
H14 -0.170 -0.405 2.302
H15 -1.496 1.726 -0.186
H16 0.442 3.488 -1.081
H17 2.728 1.959 -0.932

## CO/N=C\C=C\Oc1ccccc1

Relaxed:
Positions:
C1 -4.901 -2.450 -1.168
O2 -3.601 -1.952 -0.899
N3 -3.592 -1.461 0.407
C4 -2.445 -0.973 0.716
C5 -1.272 -0.896 -0.127
C6 -0.146 -0.353 0.349
O7 0.992 -0.334 -0.390
C8 1.953 0.592 -0.052
C9 3.272 0.233 -0.301
C10 4.287 1.138 -0.018
C11 3.988 2.390 0.514
C12 2.664 2.736 0.749
C13 1.635 1.843 0.462
H14 -4.859 -2.856 -2.176
H15 -5.165 -3.234 -0.461
H16 -5.638 -1.650 -1.118
H17 -2.396 -0.585 1.726
H18 -1.315 -1.281 -1.134
H19 -0.064 0.051 1.352
H20 3.482 -0.744 -0.709
H21 5.314 0.861 -0.209
H22 4.780 3.089 0.733
H23 2.421 3.711 1.146
H24 0.604 2.127 0.612

1288 meV higher:
Positions:
C1 -4.898 -2.463 -1.145
O2 -3.561 -1.944 -0.947
N3 -3.584 -1.500 0.358
C4 -2.472 -0.912 0.648
C5 -1.267 -0.913 -0.129
C6 -0.089 -0.376 0.329
O7 1.029 -0.308 -0.395
C8 1.949 0.580 -0.020
C9 3.297 0.309 -0.273
C10 4.228 1.181 0.001
C11 3.961 2.453 0.518
C12 2.681 2.767 0.737
C13 1.623 1.805 0.525
H14 -4.865 -2.859 -2.263
H15 -5.160 -3.242 -0.432
H16 -5.659 -1.671 -1.097
H17 -2.428 -0.601 1.701
H18 -1.396 -1.330 -1.190
H19 0.026 0.073 1.335
H20 3.458 -0.773 -0.695
H21 5.364 0.819 -0.213
H22 4.732 3.122 0.757
H23 2.379 3.662 1.127
H24 0.616 2.158 0.628

## CO[C@H]1CCC=C[C@H]1S

1712 meV higher:
Positions:
C1 1.952 -0.313 1.815
O2 1.227 -1.064 0.964
C3 0.526 -0.206 -0.041
C4 -0.080 -1.146 -1.013
C5 -0.631 -0.249 -2.160
C6 -1.417 0.970 -1.718
C7 -1.377 1.335 -0.403
C8 -0.473 0.604 0.708
S9 -1.720 -0.383 1.715
H10 2.548 -1.057 2.392
H11 1.393 0.257 2.607
H12 2.687 0.351 1.358
H13 1.196 0.499 -0.313
H14 -0.808 -1.666 -0.611
H15 0.754 -1.779 -1.454
H16 -1.267 -0.729 -2.821
H17 0.235 0.123 -2.832
H18 -1.966 1.475 -2.331
H19 -1.950 2.169 -0.057
H20 -0.056 1.447 1.349
H21 -0.718 -0.803 2.581

Relaxed:
Positions:
C1 2.015 -0.321 1.877
O2 1.211 -1.038 0.967
C3 0.532 -0.209 0.048
C4 -0.046 -1.079 -1.045
C5 -0.609 -0.207 -2.162
C6 -1.399 0.952 -1.630
C7 -1.386 1.334 -0.351
C8 -0.561 0.647 0.698
S9 -1.707 -0.319 1.743
H10 2.590 -1.052 2.438
H11 1.418 0.270 2.579
H12 2.700 0.350 1.352
H13 1.253 0.497 -0.394
H14 -0.835 -1.696 -0.611
H15 0.730 -1.743 -1.420
H16 -1.238 -0.802 -2.825
H17 0.204 0.177 -2.787
H18 -2.004 1.509 -2.335
H19 -1.992 2.170 -0.028
H20 -0.108 1.405 1.337
H21 -0.772 -0.843 2.546